Calculated bonds broken and formed (gas phase, 298.15 K, bond dissociation enthalpies in kJ/mol, from a machine-learned potential, ±2 kJ/mol)

CC(C=O)C(C)(C)C + ammonia (N) -> CC(N)C(C)(C)C + formaldehyde (C=O): ΔH 60.4 kJ/mol
  broken: C-C in CC(C=O)C(C)(C)C 337.7, N-H in ammonia (N) 448.6
  formed: C-N in CC(N)C(C)(C)C 357.4, C-H in formaldehyde (C=O) 368.5

CC(C=O)C1CCC1 + hydrogen peroxide (OO) -> CC(O)C1CCC1 + formic acid (O=CO): ΔH -304.3 kJ/mol
  broken: C-C in CC(C=O)C1CCC1 342.1, O-O in hydrogen peroxide (OO) 209.5
  formed: C-O in CC(O)C1CCC1 399.1, C-O in formic acid (O=CO) 456.8

CC(C=O)CBr + chloromethane (CCl) -> CC(C)CBr + O=CCl: ΔH -28.0 kJ/mol
  broken: C-C in CC(C=O)CBr 326.7, C-Cl in chloromethane (CCl) 349.7
  formed: C-C in CC(C)CBr 357.3, C-Cl in O=CCl 347.1

CC(C=O)CCC#N + chlorine (ClCl) -> hydrogen chloride (Cl) + CC(C=O)CC(Cl)C#N: ΔH -100.4 kJ/mol
  broken: H-C in CC(C=O)CCC#N 390.8, Cl-Cl in chlorine (ClCl) 242.0
  formed: H-Cl in hydrogen chloride (Cl) 431.1, C-Cl in CC(C=O)CC(Cl)C#N 302.1

CC(C=O)CF + hydrogen ([H][H]) -> methane (C) + O=CCCF: ΔH -47.4 kJ/mol
  broken: C-C in CC(C=O)CF 342.0, H-H in hydrogen ([H][H]) 435.4
  formed: C-H in methane (C) 438.0, C-H in O=CCCF 386.8